Distorted molecules, computed positions (Å) and forces (eV/Å, ±0.009). Atoms in the order of the SMILES, hydrogens last

# CC(=O)NC(=S)Nc1ccccc1

Energy above the relaxed shape: 5.921 eV

atom,x (Å),y (Å),z (Å),Fx (eV/Å),Fy (eV/Å),Fz (eV/Å)
C1,-3.409,2.546,0.798,-6.373,4.686,-0.470
C2,-2.456,1.556,0.403,3.455,7.649,4.772
O3,-2.693,0.594,-0.144,-0.693,-7.166,-4.178
N4,-1.204,2.005,0.899,1.614,-3.329,-1.499
C5,0.037,1.238,0.772,2.104,2.452,2.157
S6,1.348,2.077,1.547,-1.337,-1.074,-0.872
N7,0.099,0.039,0.145,-10.158,7.309,0.627
C8,1.078,-0.714,-0.176,-9.622,-7.107,-5.860
C9,0.586,-1.909,-0.914,-3.362,-0.204,-2.096
C10,1.361,-2.934,-1.484,-1.212,7.237,4.706
C11,2.621,-2.899,-1.045,5.591,1.484,-0.216
C12,3.192,-1.764,-0.434,-1.888,0.632,1.466
C13,2.236,-0.700,0.115,16.769,0.216,1.996
H14,-4.304,2.747,-0.155,2.782,-0.789,2.707
H15,-4.095,2.158,1.651,1.324,0.642,-1.304
H16,-3.075,3.692,1.059,-0.432,-3.218,-0.553
H17,-1.053,2.857,1.445,-0.249,-0.604,-0.471
H18,-0.959,0.086,-0.362,3.321,-1.735,1.131
H19,-0.601,-1.935,-1.196,2.943,0.228,0.939
H20,0.978,-3.747,-1.782,-3.020,-5.558,-2.932
H21,3.292,-3.621,-1.488,0.367,-0.303,0.442
H22,4.280,-1.655,-0.200,-1.265,-0.271,-0.316
H23,2.735,0.196,0.571,-0.659,-1.180,-0.175

# CC(=O)CCOC(=N)COc1ccccc1

Energy above the relaxed shape: 3.409 eV

atom,x (Å),y (Å),z (Å),Fx (eV/Å),Fy (eV/Å),Fz (eV/Å)
C1,2.845,2.143,3.149,2.017,1.448,0.828
C2,1.557,1.991,2.364,2.527,0.519,6.225
O3,1.593,2.127,1.229,-0.665,0.367,-6.406
C4,0.365,1.809,3.216,-0.024,-6.639,-8.802
C5,-0.742,1.337,2.219,-2.867,0.200,2.046
O6,-0.435,-0.006,1.782,0.264,0.412,0.504
C7,-1.232,-0.554,0.848,-2.263,3.919,-0.271
N8,-2.219,0.120,0.364,0.361,-1.322,-0.364
C9,-0.749,-1.816,0.398,1.702,-3.367,1.178
O10,-1.268,-2.252,-0.809,-1.827,-1.719,2.003
C11,-0.809,-1.782,-1.912,0.592,1.503,-6.088
C12,0.068,-0.710,-2.084,-1.073,-2.003,3.496
C13,0.457,-0.307,-3.291,0.544,0.436,-5.743
C14,0.003,-0.877,-4.550,-1.166,-1.345,5.871
C15,-0.935,-1.982,-4.339,3.359,4.436,-7.846
C16,-1.325,-2.324,-3.197,-2.687,-3.746,9.529
H17,3.704,2.429,2.470,-1.128,-0.295,0.500
H18,2.828,2.999,3.961,-0.316,-1.897,-1.325
H19,3.149,1.182,3.593,-0.303,0.400,0.267
H20,0.124,2.620,3.558,-2.647,8.832,3.834
H21,0.515,1.143,3.929,0.676,-3.037,3.200
H22,-0.974,2.030,1.375,0.761,-0.735,0.523
H23,-1.755,1.323,2.830,1.771,-0.261,-1.241
H24,-2.658,-0.428,-0.416,0.455,0.551,1.001
H25,-0.949,-2.651,1.171,0.184,1.319,-1.166
H26,0.337,-1.731,0.325,0.132,-0.174,0.063
H27,0.472,-0.317,-1.177,0.373,0.772,0.162
H28,1.153,0.504,-3.410,0.196,0.277,0.330
H29,0.313,-0.458,-5.434,0.493,0.511,-1.981
H30,-1.375,-2.371,-5.240,-0.111,-0.518,-0.079
H31,-2.027,-3.200,-3.058,0.672,1.156,-0.246

# CC#C/C=C/C=C/C=C/C(C)(C)C

Energy above the relaxed shape: 0.159 eV

atom,x (Å),y (Å),z (Å),Fx (eV/Å),Fy (eV/Å),Fz (eV/Å)
C1,-2.019,1.773,7.221,-1.969,1.274,-0.060
C2,-1.409,1.770,5.896,-0.111,0.035,0.108
C3,-0.910,1.757,4.794,0.024,0.001,-0.054
C4,-0.310,1.767,3.506,-0.003,0.009,0.017
C5,-0.559,0.840,2.559,-0.033,-0.048,0.005
C6,0.051,0.853,1.253,0.032,0.052,0.009
C7,-0.199,-0.076,0.308,0.006,-0.016,-0.031
C8,0.406,-0.078,-1.007,-0.001,0.035,0.032
C9,0.141,-1.012,-1.932,0.006,-0.018,-0.029
C10,0.712,-1.107,-3.320,0.027,0.004,0.014
C11,1.432,-2.454,-3.454,-0.010,0.011,-0.007
C12,-0.447,-1.063,-4.321,-0.016,0.012,-0.005
C13,1.690,0.021,-3.627,-0.011,-0.024,-0.029
H14,-3.035,2.407,7.219,2.234,-1.396,0.012
H15,-2.253,0.759,7.540,-0.088,0.035,-0.005
H16,-1.346,2.214,7.954,-0.085,0.055,-0.013
H17,0.383,2.572,3.290,0.005,0.004,0.000
H18,-1.253,0.036,2.779,0.016,0.025,-0.003
H19,0.747,1.658,1.035,-0.013,-0.019,0.001
H20,-0.896,-0.877,0.533,-0.009,-0.014,0.001
H21,1.100,0.726,-1.225,-0.003,-0.010,0.000
H22,-0.561,-1.801,-1.672,-0.004,-0.004,0.001
H23,1.805,-2.585,-4.470,0.000,0.004,0.002
H24,0.754,-3.279,-3.232,-0.007,-0.011,0.001
H25,2.274,-2.512,-2.766,0.012,-0.002,0.010
H26,-0.074,-1.194,-5.338,0.000,0.000,-0.003
H27,-1.166,-1.857,-4.119,0.004,0.000,-0.002
H28,-0.970,-0.108,-4.266,0.002,-0.008,0.000
H29,2.076,-0.092,-4.641,-0.006,0.003,0.016
H30,2.537,0.008,-2.941,0.006,-0.001,0.010
H31,1.205,0.994,-3.558,-0.005,0.013,0.003

# CC(=O)OOCc1ccc(C)cc1

Energy above the relaxed shape: 2.779 eV

atom,x (Å),y (Å),z (Å),Fx (eV/Å),Fy (eV/Å),Fz (eV/Å)
C1,-1.371,1.320,-2.970,-4.425,3.452,1.134
C2,-0.214,1.775,-2.256,5.858,1.402,4.517
O3,0.109,2.742,-1.500,-2.246,-3.758,-3.697
O4,0.793,0.688,-2.424,-3.473,1.737,-1.542
O5,2.005,0.978,-1.828,0.609,1.687,-0.638
C6,2.234,-0.183,-1.136,0.893,0.976,0.948
C7,1.254,-0.328,-0.071,-0.342,-2.431,3.000
C8,1.049,0.622,0.960,-2.907,-2.995,-1.004
C9,0.013,0.380,1.905,2.632,5.807,0.483
C10,-0.525,-0.787,2.110,-3.207,-2.446,3.882
C11,-1.558,-1.051,3.299,-1.355,2.495,-5.074
C12,-0.156,-1.781,1.295,0.228,-2.990,-2.679
C13,0.708,-1.615,0.203,-0.628,0.231,-0.348
H14,-1.252,1.397,-4.018,0.331,-0.367,-1.045
H15,-1.812,0.378,-2.629,0.491,0.236,-0.126
H16,-2.187,2.238,-2.722,1.825,-2.617,-0.639
H17,2.363,-0.989,-1.797,-0.297,-1.407,-0.786
H18,3.183,0.030,-0.721,1.294,-0.041,0.666
H19,1.290,1.586,0.800,1.346,3.065,-0.335
H20,-0.285,1.258,2.557,0.473,-1.093,-0.782
H21,-2.598,-0.968,2.802,1.249,0.507,0.593
H22,-1.642,-2.038,3.512,0.726,-2.870,1.541
H23,-1.535,-0.311,4.051,0.350,0.279,1.021
H24,-0.686,-2.736,1.305,0.320,0.049,0.464
H25,0.801,-2.502,-0.470,0.255,1.092,0.446

# CC(=O)O[C@@H](C[C@H]1CO1)Oc1ccccc1

Energy above the relaxed shape: 8.513 eV

atom,x (Å),y (Å),z (Å),Fx (eV/Å),Fy (eV/Å),Fz (eV/Å)
C1,-2.507,-2.243,-0.833,-1.452,-0.378,-4.973
C2,-2.259,-1.003,-0.244,1.392,7.888,2.143
O3,-3.033,-0.081,0.180,3.189,-4.250,-1.705
O4,-0.715,-0.744,-0.217,-5.085,0.205,0.661
C5,-0.480,0.429,0.593,3.511,-4.173,2.307
C6,-0.656,0.181,2.101,1.950,-1.585,2.324
C7,-0.090,-1.219,2.635,4.834,4.837,-5.721
C8,-0.598,-1.998,3.611,-3.810,4.989,13.051
O9,-0.834,-2.372,2.496,-4.165,-4.289,-12.332
O10,0.953,0.441,0.529,-0.088,2.416,-3.714
C11,1.403,1.010,-0.824,-5.423,0.550,1.960
C12,0.350,1.487,-1.853,11.276,0.733,1.928
C13,1.042,2.093,-2.955,-16.372,-1.890,-0.860
C14,2.240,2.077,-3.136,14.151,2.022,-2.362
C15,3.172,1.828,-2.084,-3.115,-1.139,1.821
C16,2.724,1.315,-0.810,-6.841,4.996,-11.901
H17,-2.196,-2.886,-0.085,0.197,-2.224,1.066
H18,-1.847,-2.359,-1.824,-1.312,0.137,2.393
H19,-3.609,-2.212,-1.148,1.586,-0.778,0.759
H20,-0.992,1.274,0.298,-0.782,1.785,-1.042
H21,-1.660,0.134,2.467,-0.787,0.907,0.020
H22,0.074,0.883,2.700,-1.941,-0.713,-1.278
H23,0.983,-1.334,2.271,-1.416,-0.084,0.774
H24,-1.474,-1.482,4.266,1.489,-1.174,-1.124
H25,-0.098,-2.665,4.121,3.072,-2.721,3.589
H26,-0.552,1.192,-1.738,-5.936,-1.404,0.247
H27,0.225,2.222,-3.891,2.464,0.232,2.326
H28,2.737,2.476,-4.107,-1.092,-0.796,1.670
H29,4.172,2.001,-2.157,2.599,0.453,-0.730
H30,3.276,0.947,-0.226,7.908,-4.551,8.700

# O=C(CB(O)O)O/N=C\Br

Energy above the relaxed shape: 0.810 eV

atom,x (Å),y (Å),z (Å),Fx (eV/Å),Fy (eV/Å),Fz (eV/Å)
O1,1.533,0.255,-0.717,-4.980,-0.669,1.660
C2,0.296,0.175,-0.357,5.059,1.238,-0.457
C3,-0.213,0.363,1.096,-0.987,0.764,-3.684
B4,0.767,-0.139,2.187,-0.660,0.160,-0.095
O5,0.159,-0.329,3.373,2.205,-1.353,2.624
O6,2.070,-0.331,1.976,0.560,-0.318,0.454
O7,-0.712,0.067,-1.266,0.518,-0.304,0.915
N8,-0.200,-0.069,-2.552,-1.722,0.340,-1.446
C9,-1.169,-0.109,-3.401,-0.024,-0.577,0.351
Br10,-3.105,-0.237,-2.997,1.592,0.266,-0.288
H11,-1.225,-0.056,0.991,0.256,-0.010,0.981
H12,-0.382,1.475,1.120,0.250,-0.841,0.308
H13,0.859,-0.696,4.033,-1.955,1.025,-1.562
H14,2.306,-0.198,1.056,0.058,0.177,-0.438
H15,-0.927,-0.214,-4.467,-0.169,0.102,0.680

# CC(C)/C=C/C=C\S(C)(=O)=O

Energy above the relaxed shape: 3.453 eV

atom,x (Å),y (Å),z (Å),Fx (eV/Å),Fy (eV/Å),Fz (eV/Å)
C1,1.858,-2.295,1.250,-3.209,-0.443,5.473
C2,0.316,-2.061,1.136,3.202,5.168,0.344
C3,-0.453,-3.237,1.214,-1.784,-3.094,2.566
C4,0.178,-1.276,-0.178,-0.658,-2.107,-0.705
C5,-0.406,-0.090,-0.356,-0.391,1.792,1.257
C6,-0.668,0.563,-1.702,4.644,-11.009,4.401
C7,-0.961,1.698,-1.959,-3.685,11.347,-3.909
S8,-1.428,3.069,-0.861,6.658,-8.084,8.120
C9,0.279,3.738,-0.486,-2.994,2.305,0.665
O10,-1.710,2.359,0.519,-0.446,2.879,-4.651
O11,-2.097,4.050,-1.506,-4.222,4.392,-2.942
H12,2.217,-2.956,0.594,1.180,-2.679,-2.643
H13,2.345,-1.401,1.153,1.358,2.257,-0.078
H14,2.018,-2.718,2.337,0.099,0.749,-2.035
H15,0.010,-1.360,1.990,0.496,-0.726,-1.110
H16,-0.213,-3.910,0.451,0.496,-1.264,-1.273
H17,-0.277,-3.820,2.233,-0.517,1.277,-1.994
H18,-1.496,-2.999,1.073,-0.503,-0.159,0.356
H19,0.487,-1.934,-1.037,-0.415,0.839,0.461
H20,-0.573,0.527,0.604,-0.227,-1.029,-1.835
H21,-0.218,-0.047,-2.483,-0.521,-0.091,-0.223
H22,-0.927,2.033,-3.024,-0.194,0.018,0.971
H23,0.870,2.984,-0.003,0.293,-0.258,-0.133
H24,0.626,4.190,-1.440,0.202,-0.291,0.922
H25,-0.060,4.573,0.326,1.141,-1.787,-2.004